# Conformers, computed (gas phase, atoms numbered as in the SMILES, hydrogens last, from a machine-learned potential, ±0.4 kJ/mol)

## COc1c(/C=C\c2ccnnc2)cc(P(C)C)c2ccccc12

conformer: shape, ΔE (kJ/mol)
- 1: C1-O2-C3-C4 85°; C3-C4-C5-C6 -141°; C5-C6-C7-C8 37°; C13-C14-P15-C16 -104°, 0.0
- 2: C1-O2-C3-C4 86°; C3-C4-C5-C6 -146°; C5-C6-C7-C8 -143°; C13-C14-P15-C16 -28°, 1.8
- 3: C1-O2-C3-C4 -97°; C3-C4-C5-C6 -141°; C5-C6-C7-C8 42°; C13-C14-P15-C16 -102°, 3.1

## O=C(O)CC[C@H](O)[C@H](O)OC(F)(F)F

- 1: O1-C2-O3-H15 -1°; O1-C2-C4-C5 -5°; C2-C4-C5-C6 88°; C4-C5-C6-O7 56°; C5-C6-O7-H21 -180°; hydrogen bond O9-H···O1 1.95 Å, 0.0
- 2: O1-C2-O3-H15 0°; O1-C2-C4-C5 0°; C2-C4-C5-C6 -174°; C4-C5-C6-O7 59°; C5-C6-O7-H21 175°, 7.5
- 3: O1-C2-O3-H15 0°; O1-C2-C4-C5 -88°; C2-C4-C5-C6 -54°; C4-C5-C6-O7 -54°; C5-C6-O7-H21 83°; hydrogen bond O9-H···O7 2.13 Å, 8.2
- 4: O1-C2-O3-H15 0°; O1-C2-C4-C5 0°; C2-C4-C5-C6 -179°; C4-C5-C6-O7 -62°; C5-C6-O7-H21 -171°, 8.5
- 5: O1-C2-O3-H15 0°; O1-C2-C4-C5 -117°; C2-C4-C5-C6 170°; C4-C5-C6-O7 -178°; C5-C6-O7-H21 -54°; hydrogen bond O9-H···O7 2.17 Å, 9.2

## O=C(O)CC[C@H](O)[C@@H](O)OC(F)(F)F

- 1: O1-C2-O3-H15 -1°; O1-C2-C4-C5 0°; C2-C4-C5-C6 82°; C4-C5-C6-O7 -51°; C5-C6-O7-H21 -37°; hydrogen bond O7-H···O1 2.07 Å, 0.0
- 2: O1-C2-O3-H15 0°; O1-C2-C4-C5 -4°; C2-C4-C5-C6 -71°; C4-C5-C6-O7 -98°; C5-C6-O7-H21 -67°; hydrogen bond O9-H···O1 1.95 Å, 3.0
- 3: O1-C2-O3-H15 0°; O1-C2-C4-C5 -4°; C2-C4-C5-C6 -175°; C4-C5-C6-O7 52°; C5-C6-O7-H21 164°; hydrogen bond O9-H···O7 2.21 Å, 5.7
- 4: O1-C2-O3-H15 0°; O1-C2-C4-C5 10°; C2-C4-C5-C6 59°; C4-C5-C6-O7 178°; C5-C6-O7-H21 -57°, 9.2

## C(#CC1CCCCC1)c1ccccc1

- 1: C2 on C3 equatorial, 0.0
- 2: differs in other angles, 25.8
- 3: differs in other angles, 26.0

## C=C(C=O)CO/C=C\C

- 1: C1-C2-C3-O4 179°; C1-C2-C5-O6 0°; C2-C5-O6-C7 -180°; C5-O6-C7-C8 -168°, 0.0
- 2: C1-C2-C3-O4 -176°; C1-C2-C5-O6 -84°; C2-C5-O6-C7 -74°; C5-O6-C7-C8 162°, 6.3
- 3: C1-C2-C3-O4 174°; C1-C2-C5-O6 104°; C2-C5-O6-C7 -75°; C5-O6-C7-C8 151°, 7.5
- 4: C1-C2-C3-O4 173°; C1-C2-C5-O6 103°; C2-C5-O6-C7 160°; C5-O6-C7-C8 158°, 8.1
- 5: C1-C2-C3-O4 179°; C1-C2-C5-O6 -2°; C2-C5-O6-C7 -87°; C5-O6-C7-C8 4°, 14.2

19
C=C(C=O)CO/C=C\C conformer 1, 0.0 kJ/mol
C -1.06 1.19 -1.76
C -1.72 0.81 -0.66
C -3.12 1.23 -0.49
O -3.80 0.93 0.47
C -1.15 -0.01 0.44
O 0.20 -0.32 0.14
C 0.81 -1.09 1.09
C 2.13 -1.27 1.10
C 3.09 -0.66 0.13
H -1.56 1.80 -2.50
H -0.03 0.91 -1.92
H -3.53 1.85 -1.31
H -1.21 0.54 1.39
H -1.74 -0.93 0.56
H 0.16 -1.55 1.82
H 2.52 -1.92 1.88
H 3.80 -0.02 0.63
H 3.66 -1.43 -0.40
H 2.56 -0.06 -0.61

19
C=C(C=O)CO/C=C\C conformer 2, 6.3 kJ/mol
C 2.49 -0.20 -0.88
C 1.79 0.31 0.13
C 1.75 1.78 0.28
O 1.21 2.36 1.19
C 1.03 -0.54 1.11
O -0.26 -0.89 0.63
C -1.17 0.13 0.66
C -2.29 0.09 -0.05
C -2.67 -1.02 -0.99
H 2.57 -1.27 -1.04
H 3.00 0.45 -1.59
H 2.29 2.34 -0.51
H 0.95 -0.02 2.07
H 1.55 -1.49 1.26
H -0.93 0.96 1.32
H -2.98 0.92 0.07
H -1.86 -1.73 -1.09
H -2.92 -0.63 -1.97
H -3.55 -1.55 -0.62

19
C=C(C=O)CO/C=C\C conformer 3, 7.5 kJ/mol
C -1.82 1.10 -1.28
C -1.20 1.25 -0.11
C -0.35 2.44 0.09
O 0.17 2.73 1.15
C -1.30 0.27 1.02
O -0.11 -0.51 1.11
C 0.01 -1.46 0.14
C 1.19 -1.88 -0.30
C 2.51 -1.33 0.14
H -2.47 0.26 -1.48
H -1.69 1.82 -2.08
H -0.22 3.08 -0.80
H -1.38 0.79 1.97
H -2.16 -0.39 0.88
H -0.92 -1.88 -0.21
H 1.18 -2.69 -1.01
H 3.12 -1.04 -0.72
H 3.08 -2.08 0.70
H 2.37 -0.46 0.78

19
C=C(C=O)CO/C=C\C conformer 4, 8.1 kJ/mol
C 1.63 0.21 2.49
C 1.33 0.80 1.33
C 1.07 2.26 1.32
O 0.91 2.90 0.31
C 1.25 0.08 0.02
O -0.12 -0.10 -0.28
C -0.37 -0.34 -1.61
C -1.48 -0.95 -2.02
C -2.55 -1.47 -1.12
H 1.85 -0.85 2.55
H 1.67 0.78 3.41
H 1.05 2.73 2.32
H 1.76 -0.89 0.09
H 1.73 0.68 -0.76
H 0.38 0.03 -2.29
H -1.61 -1.04 -3.09
H -2.25 -1.41 -0.08
H -3.48 -0.91 -1.24
H -2.78 -2.51 -1.35

## CC(C)C[C@H](N)[Si](C)(C)C

- 1: C1-C2-C4-C5 177°; C2-C4-C5-N6 -57°; C4-C5-N6-H21 60°; C4-C5-Si7-C8 73°, 0.0
- 2: C1-C2-C4-C5 -179°; C2-C4-C5-N6 179°; C4-C5-N6-H21 54°; C4-C5-Si7-C8 160°, 2.8
- 3: C1-C2-C4-C5 -59°; C2-C4-C5-N6 -55°; C4-C5-N6-H21 178°; C4-C5-Si7-C8 -59°, 4.3
- 4: C1-C2-C4-C5 -179°; C2-C4-C5-N6 -177°; C4-C5-N6-H21 -61°; C4-C5-Si7-C8 -75°, 6.4
- 5: C1-C2-C4-C5 56°; C2-C4-C5-N6 -92°; C4-C5-N6-H21 177°; C4-C5-Si7-C8 171°, 6.9